Conformers (calculated, gas phase, atoms numbered as in the SMILES, hydrogens last, ±0.1 kcal/mol)

C=C(CO/C=C\CC(=O)O)c1ccc(C)cc1:

conformer,shape,ΔE (kcal/mol)
1,C1-C2-C3-O4 -131°; C2-C3-O4-C5 63°; C3-O4-C5-C6 -136°; C5-C6-C7-C8 140°; C6-C7-C8-O9 0°,0.00
2,C1-C2-C3-O4 -134°; C2-C3-O4-C5 64°; C3-O4-C5-C6 -134°; C5-C6-C7-C8 -141°; C6-C7-C8-O9 -8°,1.23
3,C1-C2-C3-O4 -4°; C2-C3-O4-C5 -78°; C3-O4-C5-C6 168°; C5-C6-C7-C8 -141°; C6-C7-C8-O9 -6°,2.19
4,C1-C2-C3-O4 104°; C2-C3-O4-C5 172°; C3-O4-C5-C6 -153°; C5-C6-C7-C8 109°; C6-C7-C8-O9 -103°,2.29
5,C1-C2-C3-O4 -8°; C2-C3-O4-C5 -78°; C3-O4-C5-C6 -177°; C5-C6-C7-C8 142°; C6-C7-C8-O9 12°,2.36

C=C(CO/C=C/CC(=O)O)c1ccc(Cl)cc1:

conformer,shape,ΔE (kcal/mol)
1,C1-C2-C3-O4 -144°; C2-C3-O4-C5 64°; C3-O4-C5-C6 5°; C5-C6-C7-C8 120°; C6-C7-C8-O9 6°,0.00
2,C1-C2-C3-O4 -102°; C2-C3-O4-C5 -178°; C3-O4-C5-C6 -1°; C5-C6-C7-C8 -127°; C6-C7-C8-O9 -11°,0.78
3,C1-C2-C3-O4 0°; C2-C3-O4-C5 -179°; C3-O4-C5-C6 -2°; C5-C6-C7-C8 -127°; C6-C7-C8-O9 -10°,0.85
4,C1-C2-C3-O4 0°; C2-C3-O4-C5 179°; C3-O4-C5-C6 0°; C5-C6-C7-C8 125°; C6-C7-C8-O9 14°,1.02
5,C1-C2-C3-O4 -102°; C2-C3-O4-C5 -177°; C3-O4-C5-C6 -1°; C5-C6-C7-C8 -115°; C6-C7-C8-O9 121°,1.22

C=C(CO/C=C/CC(=O)O)c1ccco1:

conformer,shape,ΔE (kcal/mol)
1,C1-C2-C3-O4 -116°; C2-C3-O4-C5 -178°; C3-O4-C5-C6 -1°; C5-C6-C7-C8 -125°; C6-C7-C8-O9 -6°,0.00
2,C1-C2-C3-O4 -134°; C2-C3-O4-C5 74°; C3-O4-C5-C6 -1°; C5-C6-C7-C8 -128°; C6-C7-C8-O9 -12°,0.23
3,C1-C2-C3-O4 1°; C2-C3-O4-C5 -180°; C3-O4-C5-C6 0°; C5-C6-C7-C8 -113°; C6-C7-C8-O9 116°,0.69
4,C1-C2-C3-O4 -9°; C2-C3-O4-C5 -80°; C3-O4-C5-C6 6°; C5-C6-C7-C8 -125°; C6-C7-C8-O9 -9°,0.92
5,C1-C2-C3-O4 123°; C2-C3-O4-C5 -66°; C3-O4-C5-C6 159°; C5-C6-C7-C8 -125°; C6-C7-C8-O9 -9°,1.37

C=C(CO/C=C\CC(=O)O)c1ccco1:

conformer,shape,ΔE (kcal/mol)
1,C1-C2-C3-O4 -123°; C2-C3-O4-C5 68°; C3-O4-C5-C6 -176°; C5-C6-C7-C8 -149°; C6-C7-C8-O9 -7°,0.00
2,C1-C2-C3-O4 -122°; C2-C3-O4-C5 68°; C3-O4-C5-C6 -155°; C5-C6-C7-C8 -124°; C6-C7-C8-O9 -5°,0.09
3,C1-C2-C3-O4 -120°; C2-C3-O4-C5 -170°; C3-O4-C5-C6 168°; C5-C6-C7-C8 -88°; C6-C7-C8-O9 15°,0.17
4,C1-C2-C3-O4 121°; C2-C3-O4-C5 -69°; C3-O4-C5-C6 152°; C5-C6-C7-C8 109°; C6-C7-C8-O9 -128°,0.52
5,C1-C2-C3-O4 -118°; C2-C3-O4-C5 -164°; C3-O4-C5-C6 168°; C5-C6-C7-C8 -139°; C6-C7-C8-O9 0°,0.73

C=C(CO/C=C/CC(C)=O)C(C)=O:

conformer,shape,ΔE (kcal/mol)
1,C1-C2-C3-O4 0°; C2-C3-O4-C5 178°; C3-O4-C5-C6 1°; C5-C6-C7-C8 -115°; C6-C7-C8-C9 79°,0.00
2,C1-C2-C3-O4 -6°; C2-C3-O4-C5 -79°; C3-O4-C5-C6 5°; C5-C6-C7-C8 -122°; C6-C7-C8-C9 176°,0.17
3,C1-C2-C3-O4 0°; C2-C3-O4-C5 -180°; C3-O4-C5-C6 1°; C5-C6-C7-C8 -24°; C6-C7-C8-C9 -82°,1.17
4,C1-C2-C3-O4 -106°; C2-C3-O4-C5 -176°; C3-O4-C5-C6 -3°; C5-C6-C7-C8 -117°; C6-C7-C8-C9 80°,1.53

C=C(CO/C=C/CC(C)=O)OC(C)=O:

conformer,shape,ΔE (kcal/mol)
1,C1-C2-C3-O4 119°; C2-C3-O4-C5 88°; C3-O4-C5-C6 -165°; C5-C6-C7-C8 -106°; C6-C7-C8-C9 -79°,0.00
2,C1-C2-C3-O4 134°; C2-C3-O4-C5 176°; C3-O4-C5-C6 3°; C5-C6-C7-C8 117°; C6-C7-C8-C9 -80°,0.27
3,C1-C2-C3-O4 0°; C2-C3-O4-C5 179°; C3-O4-C5-C6 2°; C5-C6-C7-C8 132°; C6-C7-C8-C9 -166°,0.60
4,C1-C2-C3-O4 -119°; C2-C3-O4-C5 -179°; C3-O4-C5-C6 -1°; C5-C6-C7-C8 -127°; C6-C7-C8-C9 170°,0.70
5,C1-C2-C3-O4 -135°; C2-C3-O4-C5 -178°; C3-O4-C5-C6 -1°; C5-C6-C7-C8 110°; C6-C7-C8-C9 49°,0.95